Acidities, calculated (gas phase, 298.15 K, ±0.7 kcal/mol)

COCC(C1CC1)n1cnnc1CC(=O)c1cnno1

ion formed: atom | deprotonation enthalpy (kcal/mol)
COCC(C1CC1)n1cnnc1[CH-]C(=O)c1cnno1: C | 325.7

COCC(CO)OC(=O)n1ccc(C(N)NC(C)=O)c1C(N)=O

COCC(CO)OC(=O)n1ccc(C(N)[N-]C(C)=O)c1C(N)=O: N | 339.4
COCC(CO)OC(=O)n1ccc(C(N)NC(C)=O)c1C([NH-])=O: N | 344.6
[CH2-]C(=O)NC(N)c1ccn(C(=O)OC(CO)COC)c1C(N)=O: C | 366.3
COCC(CO)OC(=O)n1ccc(C([NH-])NC(C)=O)c1C(N)=O: N | 368.0

COCC(c1ccno1)n1cnc2c1NCC2

COCC(c1ccno1)n1cnc2c1[N-]CC2: N | 354.6

COCC1(S(=O)(=O)CN(C)C)CC(B(O)O)NC1CO

COCC1(S(=O)(=O)CN(C)C)CC(B([O-])O)NC1CO: O | 345.1
COCC1(S(=O)(=O)[CH-]N(C)C)CC(B(O)O)NC1CO: C | 356.1
COCC1(S(=O)(=O)CN(C)C)CC(B(O)O)NC1C[O-]: O | 361.0
COCC1(S(=O)(=O)CN(C)C)CC(B(O)O)[N-]C1CO: N | 361.2

COCCOc1c(N)ncnc1CNC(=O)NC1(N)CCC1

COCCOc1c(N)ncnc1CNC(=O)[N-]C1(N)CCC1: N | 348.5
COCCOc1c([NH-])ncnc1CNC(=O)NC1(N)CCC1: N | 349.9
COCCOc1c(N)ncnc1C[N-]C(=O)NC1(N)CCC1: N | 352.4
COCCOc1c(N)ncnc1CNC(=O)NC1([NH-])CCC1: N | 379.7

COCCOc1cnc2cc(C(O)P(C)C)c(C)cc2n1

COCCOc1cnc2cc(C([O-])P(C)C)c(C)cc2n1: O | 353.1